# Computed reaction thermochemistry (gas phase, 298.15 K, ±2 kJ/mol)

reaction	type	reaction enthalpy (kJ/mol)	ΔG (kJ/mol)	log10 K
N=CC=CCN + Br (hydrogen bromide) = N=CC(Br)CCN	addition of hydrogen bromide to the C=C bond	-59.2	-13.7	2.4
N=CC=CCN + C (methane) = C=CCN + CC=N	exchange of groups with methane	33.3	25.9	-4.5
N=CC=CCN + O (water) = N=CC(O)CCN	addition of water to the C=C bond	-39.8	8.6	-1.5
N=CC=CCN + Br (hydrogen bromide) = N=CCC(Br)CN	addition of hydrogen bromide to the C=C bond	-61.6	-17.1	3.0
N=CC=CCN + [H][H] (hydrogen) = NCC=CCN	hydrogenation of the C=N bond	-79.0	-42.5	7.4
N=CC=CCN + C=CC=C (1,3-butadiene) = N=CC1CC=CCC1CN	Diels-Alder reaction with 1,3-butadiene	-155.8	-91.3	16.0
N=CC=CCN + O (water) = N=CCC(O)CN	addition of water to the C=C bond	-45.0	4.6	-0.8
N=CC=CCN + Cl (hydrogen chloride) = N=CC(Cl)CCN	addition of hydrogen chloride to the C=C bond	-49.0	-4.0	0.7